# Conformers, computed (isolated molecules, atoms numbered as in the SMILES, hydrogens last, machine-learned potential, ±0.4 kJ/mol)

## C=C/C=C(/CC)C(=O)CC

conformer	shape	relative energy (kJ/mol)
1	C1-C2-C3-C4 179°; C3-C4-C5-C6 -113°; C3-C4-C7-O8 36°; C4-C7-C9-C10 175°	0.0
2	C1-C2-C3-C4 -179°; C3-C4-C5-C6 6°; C3-C4-C7-O8 -33°; C4-C7-C9-C10 -176°	2.2
3	C1-C2-C3-C4 -179°; C3-C4-C5-C6 116°; C3-C4-C7-O8 -38°; C4-C7-C9-C10 -66°	2.9
4	C1-C2-C3-C4 -180°; C3-C4-C5-C6 5°; C3-C4-C7-O8 -37°; C4-C7-C9-C10 -67°	5.5

## C=C/C=C(\CC)C(=O)CC

conformer	shape	relative energy (kJ/mol)
1	C1-C2-C3-C4 -180°; C3-C4-C5-C6 94°; C3-C4-C7-O8 -178°; C4-C7-C9-C10 179°	0.0
2	C1-C2-C3-C4 177°; C3-C4-C5-C6 -90°; C3-C4-C7-O8 175°; C4-C7-C9-C10 86°	3.8
3	C1-C2-C3-C4 -180°; C3-C4-C5-C6 -95°; C3-C4-C7-O8 178°; C4-C7-C9-C10 -82°	4.1
4	C1-C2-C3-C4 -180°; C3-C4-C5-C6 90°; C3-C4-C7-O8 -7°; C4-C7-C9-C10 177°	8.4
5	C1-C2-C3-C4 179°; C3-C4-C5-C6 96°; C3-C4-C7-O8 -11°; C4-C7-C9-C10 -80°	12.7

## C=C/C=C(/CC)C(=O)CC=C

conformer	shape	relative energy (kJ/mol)
1	C1-C2-C3-C4 179°; C3-C4-C5-C6 -115°; C3-C4-C7-O8 37°; C4-C7-C9-C10 65°; C7-C9-C10-C11 -125°	0.0
2	C1-C2-C3-C4 180°; C3-C4-C5-C6 -110°; C3-C4-C7-O8 35°; C4-C7-C9-C10 171°; C7-C9-C10-C11 -129°	0.3
3	C1-C2-C3-C4 -177°; C3-C4-C5-C6 -115°; C3-C4-C7-O8 -136°; C4-C7-C9-C10 117°; C7-C9-C10-C11 -122°	2.3
4	C1-C2-C3-C4 -179°; C3-C4-C5-C6 -116°; C3-C4-C7-O8 -139°; C4-C7-C9-C10 126°; C7-C9-C10-C11 -124°	2.3
5	C1-C2-C3-C4 178°; C3-C4-C5-C6 116°; C3-C4-C7-O8 139°; C4-C7-C9-C10 -38°; C7-C9-C10-C11 -110°	4.5

## C=C/C=C(/CC)C(=O)CN

conformer	shape	relative energy (kJ/mol)
1	C1-C2-C3-C4 179°; C3-C4-C5-C6 -112°; C3-C4-C7-O8 34°; C4-C7-C9-N10 175°; C7-C9-N10-H22 -59°	0.0
2	C1-C2-C3-C4 -178°; C3-C4-C5-C6 -121°; C3-C4-C7-O8 -121°; C4-C7-C9-N10 -177°; C7-C9-N10-H22 -47°	3.6
3	C1-C2-C3-C4 178°; C3-C4-C5-C6 121°; C3-C4-C7-O8 124°; C4-C7-C9-N10 161°; C7-C9-N10-H22 154°	4.7
4	C1-C2-C3-C4 -178°; C3-C4-C5-C6 -1°; C3-C4-C7-O8 -115°; C4-C7-C9-N10 -177°; C7-C9-N10-H22 63°	4.8

## C=C/C=C(/CC)C(=O)c1ccc(F)cc1

conformer	shape	relative energy (kJ/mol)
1	C1-C2-C3-C4 -179°; C3-C4-C5-C6 -120°; C3-C4-C7-O8 -123°; C4-C7-C9-C10 -171°	0.0
2	C1-C2-C3-C4 178°; C3-C4-C5-C6 1°; C3-C4-C7-O8 119°; C4-C7-C9-C10 174°	2.1

## C=C/C=C(\CC)C(=O)c1ccc(F)cc1

conformer	shape	relative energy (kJ/mol)
1	C1-C2-C3-C4 178°; C3-C4-C5-C6 -82°; C3-C4-C7-O8 151°; C4-C7-C9-C10 149°	0.0
2	C1-C2-C3-C4 -179°; C3-C4-C5-C6 -105°; C3-C4-C7-O8 -151°; C4-C7-C9-C10 35°	0.3
3	C1-C2-C3-C4 -179°; C3-C4-C5-C6 -110°; C3-C4-C7-O8 -150°; C4-C7-C9-C10 35°	0.3
4	C1-C2-C3-C4 180°; C3-C4-C5-C6 92°; C3-C4-C7-O8 -44°; C4-C7-C9-C10 -28°	10.7
5	C1-C2-C3-C4 -178°; C3-C4-C5-C6 -111°; C3-C4-C7-O8 45°; C4-C7-C9-C10 -153°	10.9